Geometry, computed (isolated molecules, Å, at the energy minimum):

**NC[C@@H]1CCCC[C@H](B(O)OC(N)=O)C1, C9H19BN2O3**

34
NC[C@@H]1CCCC[C@H](B(O)OC(N)=O)C1
H 1.3963 0.8878 0.1345
H 2.8240 -0.7088 -1.3949
H -0.7140 -3.1938 3.2392
O -1.0639 1.4322 2.9496
C -1.0315 2.0184 0.1106
H -1.4503 -0.0930 0.0960
H 2.0759 -2.0682 -0.5858
H 2.1366 -1.6057 -3.4698
N -0.7966 -2.5938 4.0353
H -2.1151 2.1533 0.1501
H -0.6207 2.7192 0.8393
C -0.5313 2.4098 -1.2804
H 0.4217 -0.1964 -3.3618
C -0.9151 -1.2622 3.8702
H -1.1291 1.1033 3.8621
B -0.8849 0.4047 2.1054
C 0.6697 0.0692 0.1053
C 0.5003 0.3818 -2.4381
C -0.6910 1.3356 -2.3570
H 0.5261 2.6828 -1.2281
H -0.9009 -2.9714 4.9559
H 1.0267 -0.6783 0.8191
C 0.6796 -0.5909 -1.2767
H -1.6158 0.7727 -2.1982
H -0.7933 1.8207 -3.3294
C -0.7168 0.5833 0.5531
H 1.3211 -2.8139 -2.7575
O -1.0796 -0.4747 4.7816
H -0.1559 -1.3043 -1.2967
C 1.9744 -1.3954 -1.4399
N 2.1161 -2.1965 -2.6502
O -0.8180 -0.9300 2.5679
H -1.0564 3.3172 -1.5836
H 1.4119 0.9852 -2.5272

Rotational constants (GHz): 0.841, 0.322, 0.244

**C=C[C@@H](N/C=C\c1ccc(N)cc1)C(F)(F)F, C12H13F3N2**

30
C=C[C@@H](N/C=C\c1ccc(N)cc1)C(F)(F)F
C -1.2542 1.7728 2.6438
C -0.6660 -1.1504 -1.1812
H -1.6943 3.0947 1.0776
H 0.1191 0.8674 0.4666
H 3.3012 -3.7425 -1.3071
C -1.7225 0.9833 -0.3830
H 2.1645 -4.9490 -1.2413
C -0.8418 2.4643 1.3446
H 0.9399 0.2709 -1.3627
H 2.2283 4.0757 0.9993
H 0.3321 3.9277 2.5018
F -1.4903 2.6658 3.6146
H -1.9833 -2.8427 -1.1298
C 0.6766 -0.7772 -1.3082
C 1.4008 3.4204 0.7723
C 1.6857 -1.7248 -1.4273
F -2.3691 1.0580 2.4827
H -0.2083 -4.5235 -1.3518
C 1.3855 -3.0861 -1.4310
H -2.7061 -0.4459 -1.5007
H 2.7142 -1.4047 -1.5381
N 2.3899 -4.0413 -1.6122
H 1.4391 2.8496 -0.1441
N -0.6239 1.5259 0.2782
C -1.7596 -0.1821 -1.0491
C -0.9531 -2.5205 -1.2098
C 0.3596 3.3379 1.5951
C 0.0465 -3.4715 -1.3304
F -0.3043 0.9418 3.0828
H -2.6064 1.6060 -0.3519

Rotational constants (GHz): 0.848, 0.221, 0.209

**c1ccc(/N=N/[C@@H]2CCCCc3ncnnc3C2)cc1, C15H17N5**

37
c1ccc(/N=N/[C@@H]2CCCCc3ncnnc3C2)cc1
H 2.8767 -1.2177 -4.7053
C 0.7171 2.7329 1.8983
N -0.6643 -1.1961 -1.7233
H -1.3190 1.8222 -0.6781
H -0.5225 -3.7032 -5.4906
H -0.1291 3.3418 2.2273
H 0.9569 -0.4642 1.3516
H -0.2352 -1.7650 1.3210
C -0.8756 1.4954 0.2634
H 1.7992 -0.4015 -2.6204
C 1.0045 1.6720 2.9690
N -2.3867 -0.4841 4.2257
C 1.2452 -2.5149 -5.2256
C 1.9006 -1.5836 -4.4197
C 0.4603 2.2236 0.4803
C 0.0451 -1.6000 -2.8986
H -1.8203 -0.4347 0.1215
C -0.8089 -0.0299 0.2023
H 1.7160 -2.8689 -6.1318
H -2.4325 0.8905 5.7345
H 1.7825 0.9964 2.6100
C -0.0119 -2.9843 -4.8663
C -0.6144 -2.5242 -3.7003
H 1.3795 2.1685 3.8624
C -0.6998 -0.2200 2.6885
H -1.5880 1.7775 1.0428
H -1.5925 -2.8687 -3.3954
H 0.4851 3.0923 -0.1786
C -0.1084 -0.6863 1.3970
C 1.3069 -1.1224 -3.2551
C -1.9006 0.5812 4.8460
N -0.0414 -0.4083 -0.9889
C -0.2035 0.8940 3.3960
H 1.2870 1.5857 0.1588
N -1.7647 -0.8890 3.1178
N -0.8258 1.2960 4.4958
H 1.5824 3.3970 1.8681

Rotational constants (GHz): 0.887, 0.149, 0.135

**CCn1nnc(Br)n1, C3H5BrN4**

13
CCn1nnc(Br)n1
C -1.1792 -1.8119 0.9211
H 1.0075 -0.0056 -1.6462
C 1.2896 1.3835 -0.0085
H 1.8930 0.7065 0.5916
Br -1.2807 -3.3253 1.9778
N -0.4746 -0.2997 -0.2502
N -2.2489 -1.0674 0.5913
H -0.2403 1.2483 -1.5453
N -1.7733 -0.0988 -0.1602
N -0.0405 -1.3616 0.4125
H 0.6805 1.9944 0.6544
H 1.9537 2.0365 -0.5709
C 0.4133 0.6012 -0.9672

Rotational constants (GHz): 4.437, 0.661, 0.598

**N#Cc1ccc([C@@H]2O[C@@H]2CCO)cc1, C11H11NO2**

25
N#Cc1ccc([C@@H]2O[C@@H]2CCO)cc1
C -1.7980 1.1567 -0.6437
H -1.3966 0.8658 -2.7844
C 1.0614 -2.7849 0.7764
H 0.3895 -2.7174 -1.2529
H -2.7821 0.7130 -0.8100
H -2.2598 3.1074 -1.4497
H 0.5353 -0.6201 -2.6230
C 1.4535 -2.0330 1.8860
N 2.1635 -3.2319 4.0725
C -1.9376 2.6673 -0.4995
O 0.4160 1.3251 -1.8156
C 1.4677 -0.6394 1.8200
C 1.0830 0.0010 0.6506
H 1.7809 -0.0665 2.6805
H 1.0594 -3.8634 0.8335
C 0.6832 -0.7429 -0.4580
C 0.2535 -0.0891 -1.7197
O -0.7402 3.2707 -0.0465
C 0.6847 -2.1366 -0.3890
H -2.6947 2.8991 0.2464
H -0.0371 2.9922 -0.6401
H 1.0929 1.0793 0.5939
C -0.9248 0.7926 -1.8092
H -1.4015 0.7512 0.2862
C 1.8478 -2.6963 3.0953

Rotational constants (GHz): 1.523, 0.350, 0.312

**N#Cc1ccc([C@@H]2O[C@H]2CCO)cc1, C11H11NO2**

25
N#Cc1ccc([C@@H]2O[C@H]2CCO)cc1
C -0.2984 1.1417 -1.2972
C -1.6484 0.7229 -4.7360
C 2.1830 -0.2533 3.3733
C -0.8232 0.0175 -0.6610
H 2.6369 -0.8928 4.1277
H -1.2210 -0.8808 1.2911
N -1.8682 0.9145 -5.8569
C -0.5032 -0.2652 0.7593
C 0.8828 -0.2808 1.2433
H 0.8312 1.1342 3.4462
H 0.3070 1.8345 -0.7305
H 0.4614 -1.4616 2.9742
H 1.6508 -0.0299 0.5165
C -0.5693 1.3773 -2.6359
H 1.9025 -1.9430 2.0691
C -1.6359 -0.8619 -1.3741
O 0.0091 0.8291 1.5262
C -1.9088 -0.6372 -2.7152
H -2.5351 -1.3182 -3.2725
H 2.9941 0.2245 2.8117
H -2.0568 -1.7269 -0.8793
C -1.3718 0.4842 -3.3490
O 1.4217 0.7093 4.0745
H -0.1682 2.2481 -3.1332
C 1.3278 -1.0864 2.4278

Rotational constants (GHz): 2.840, 0.252, 0.243